**Proton affinities, computed (isolated molecules, 298.15 K, from a machine-learned potential, ±0.5 kcal/mol)**

**C=CCOC=CS(C)=O**

ion formed	atom	proton affinity (kcal/mol)
C=CCOC=CS(C)=[OH+]	O	221.3

**C=CCOC=C[SiH3]**

ion formed	atom	proton affinity (kcal/mol)
C=CC[OH+]C=C[SiH3]	O	187.9

**C=CCOC=Cc1ccc(C#N)cc1**

ion formed	atom	proton affinity (kcal/mol)
C=CCOC=Cc1ccc(C#[NH+])cc1	N	203.2
C=CC[OH+]C=Cc1ccc(C#N)cc1	O	184.6